Conformers, computed (isolated molecules, atoms numbered as in the SMILES, hydrogens last, ±0.4 kJ/mol)

OB(O)OB(O)C[C@@H]1C[C@@H](Cl)[C@@H](F)CS[C@H]1F:

{"conformer": "1", "shape": "H18-O1-B2-O3 0°; O1-B2-O3-H19 180°; O1-B2-O4-B5 -1°; B2-O4-B5-O6 0°; O4-B5-O6-H20 0°; hydrogen bond O6-H···O1 1.97 Å", "energy_above_the_lowest_kj_per_mol": 0.0}
{"conformer": "2", "shape": "H18-O1-B2-O3 -179°; O1-B2-O3-H19 1°; O1-B2-O4-B5 -4°; B2-O4-B5-O6 4°; O4-B5-O6-H20 -179°; hydrogen bond O1-H···O6 1.99 Å", "energy_above_the_lowest_kj_per_mol": 12.1}
{"conformer": "3", "shape": "H18-O1-B2-O3 0°; O1-B2-O3-H19 -179°; O1-B2-O4-B5 -6°; B2-O4-B5-O6 174°; O4-B5-O6-H20 -179°", "energy_above_the_lowest_kj_per_mol": 18.3}
{"conformer": "4", "shape": "H18-O1-B2-O3 -1°; O1-B2-O3-H19 1°; O1-B2-O4-B5 17°; B2-O4-B5-O6 -162°; O4-B5-O6-H20 179°", "energy_above_the_lowest_kj_per_mol": 30.6}
{"conformer": "5", "shape": "H18-O1-B2-O3 -3°; O1-B2-O3-H19 -1°; O1-B2-O4-B5 -52°; B2-O4-B5-O6 -18°; O4-B5-O6-H20 -180°", "energy_above_the_lowest_kj_per_mol": 31.0}

OB(O)OB(O)C[C@@H]1C[C@@H](Cl)[C@H](F)CS[C@@H]1F:

{"conformer": "1", "shape": "H18-O1-B2-O3 -1°; O1-B2-O3-H19 179°; O1-B2-O4-B5 -4°; B2-O4-B5-O6 4°; O4-B5-O6-H20 -2°; hydrogen bond O6-H···O1 1.95 Å", "energy_above_the_lowest_kj_per_mol": 0.0}
{"conformer": "2", "shape": "H18-O1-B2-O3 0°; O1-B2-O3-H19 -178°; O1-B2-O4-B5 177°; B2-O4-B5-O6 1°; O4-B5-O6-H20 -179°; hydrogen bond O3-H···O6 1.98 Å", "energy_above_the_lowest_kj_per_mol": 6.1}
{"conformer": "3", "shape": "H18-O1-B2-O3 -179°; O1-B2-O3-H19 -1°; O1-B2-O4-B5 141°; B2-O4-B5-O6 -14°; O4-B5-O6-H20 180°", "energy_above_the_lowest_kj_per_mol": 17.7}
{"conformer": "4", "shape": "H18-O1-B2-O3 -1°; O1-B2-O3-H19 0°; O1-B2-O4-B5 158°; B2-O4-B5-O6 159°; O4-B5-O6-H20 180°", "energy_above_the_lowest_kj_per_mol": 32.8}

N[C@@H]1C[C@@H](Cc2ccccc2)[C@H]2CCCCN[C@]12NO:

{"conformer": "1", "shape": "H21-N1-C2-C3 -76°; C3-C4-C5-C6 -60°; C4-C5-C6-C7 109°; N17-C18-N19-O20 -48°; C18-N19-O20-H45 -123°", "energy_above_the_lowest_kj_per_mol": 0.0}
{"conformer": "2", "shape": "H21-N1-C2-C3 41°; C3-C4-C5-C6 -60°; C4-C5-C6-C7 -72°; N17-C18-N19-O20 -60°; C18-N19-O20-H45 58°; hydrogen bond N17-H···N1 2.16 Å; hydrogen bond O20-H···N17 2.17 Å", "energy_above_the_lowest_kj_per_mol": 4.5}
{"conformer": "3", "shape": "H21-N1-C2-C3 163°; C3-C4-C5-C6 -56°; C4-C5-C6-C7 108°; N17-C18-N19-O20 -65°; C18-N19-O20-H45 127°", "energy_above_the_lowest_kj_per_mol": 4.8}
{"conformer": "4", "shape": "H21-N1-C2-C3 -76°; C3-C4-C5-C6 -164°; C4-C5-C6-C7 53°; N17-C18-N19-O20 -48°; C18-N19-O20-H45 -123°", "energy_above_the_lowest_kj_per_mol": 5.2}
{"conformer": "5", "shape": "H21-N1-C2-C3 43°; C3-C4-C5-C6 -168°; C4-C5-C6-C7 -132°; N17-C18-N19-O20 -67°; C18-N19-O20-H45 126°", "energy_above_the_lowest_kj_per_mol": 11.9}

N[C@@H]1C[C@H](Cc2ccccc2)[C@@H]2CCCCN[C@@]12NO:

{"conformer": "1", "shape": "H21-N1-C2-C3 -59°; C3-C4-C5-C6 165°; C4-C5-C6-C7 130°; N17-C18-N19-O20 44°; C18-N19-O20-H45 -39°; hydrogen bond N1-H···O20 2.25 Å; hydrogen bond O20-H···N17 2.02 Å", "energy_above_the_lowest_kj_per_mol": 0.0}
{"conformer": "2", "shape": "H21-N1-C2-C3 -173°; C3-C4-C5-C6 61°; C4-C5-C6-C7 68°; N17-C18-N19-O20 60°; C18-N19-O20-H45 -124°; hydrogen bond N1-H···O20 2.20 Å", "energy_above_the_lowest_kj_per_mol": 0.5}
{"conformer": "3", "shape": "H21-N1-C2-C3 66°; C3-C4-C5-C6 62°; C4-C5-C6-C7 -104°; N17-C18-N19-O20 43°; C18-N19-O20-H45 -28°; hydrogen bond O20-H···N17 2.02 Å", "energy_above_the_lowest_kj_per_mol": 8.2}
{"conformer": "4", "shape": "H21-N1-C2-C3 -48°; C3-C4-C5-C6 62°; C4-C5-C6-C7 -101°; N17-C18-N19-O20 -173°; C18-N19-O20-H45 130°; hydrogen bond N19-H···N1 2.23 Å", "energy_above_the_lowest_kj_per_mol": 9.9}
{"conformer": "5", "shape": "H21-N1-C2-C3 66°; C3-C4-C5-C6 167°; C4-C5-C6-C7 132°; N17-C18-N19-O20 43°; C18-N19-O20-H45 -27°; hydrogen bond O20-H···N17 2.02 Å", "energy_above_the_lowest_kj_per_mol": 11.6}